Calculated geometry and vibrations (isolated molecules, Å, at the energy minimum):

**FC(F)(F)C1=C[C@@H](Oc2ccccc2)C1, C11H9F3O**

Vibrational wavenumbers, cm⁻¹: 30, 36, 56, 83, 146, 158, 191, 253, 294, 350, 417, 421, 451, 469, 509, 529, 584, 606, 617, 624, 702, 747, 765, 791, 832, 855, 888, 901, 934, 978, 995, 998, 1014, 1026, 1046, 1085, 1104, 1130, 1161, 1172, 1182, 1193, 1200, 1219, 1240, 1274, 1292, 1328, 1359, 1375, 1379, 1478, 1492, 1533, 1638, 1652, 1700, 3045, 3072, 3135, 3185, 3192, 3206, 3212, 3218, 3234
Zero-point energy: 111.5 kcal/mol
Entropy at 298.15 K (vibrations below 60 cm^-1 counted as 60): 471.8 J/(mol K)
Rotational constants (GHz): 1.919, 0.232, 0.223

24
C11H9F3O
H -0.3401 1.6779 0.7155
C -2.0003 -1.9524 0.1051
C 3.2603 1.8079 -0.6803
H -2.3545 0.2377 0.2260
F -3.0869 -4.0172 0.1102
C 1.3632 0.5280 0.0583
O 0.8545 -0.7258 0.2478
C 0.6677 1.7018 0.3300
C 2.6614 0.5811 -0.4486
C 2.5758 2.9922 -0.4097
H 0.7431 3.8400 0.3070
H -0.5715 -3.1282 1.3458
C -0.4289 -0.8174 0.8136
C 1.2858 2.9299 0.0932
F -4.3140 -2.2415 0.1346
H -0.4687 -0.2893 1.7695
H -1.3259 -0.2683 -1.1447
H 4.2670 1.8414 -1.0722
H 3.1772 -0.3466 -0.6504
C -0.9347 -2.2369 0.8590
H 3.0460 3.9475 -0.5904
F -3.2679 -2.7988 -1.6614
C -1.6406 -0.5035 -0.1303
C -3.1680 -2.7596 -0.3277

**FC(F)(F)C1=CCC1, C5H5F3**

Vibrational wavenumbers, cm⁻¹: 56, 138, 168, 282, 384, 426, 464, 587, 597, 747, 777, 891, 897, 922, 948, 1046, 1107, 1118, 1175, 1182, 1193, 1215, 1235, 1290, 1380, 1472, 1494, 1696, 3071, 3077, 3123, 3136, 3223
Zero-point energy: 57.9 kcal/mol
Entropy at 298.15 K (vibrations below 60 cm^-1 counted as 60): 354.8 J/(mol K)
Rotational constants (GHz): 3.936, 1.476, 1.342

13
C5H5F3
H -0.5457 2.3504 0.6624
F -0.1718 -2.3403 1.1977
C 0.1927 -0.3343 0.0585
H 1.9658 0.9715 0.3429
H -1.8805 0.2700 0.5136
F 1.8249 -1.9473 0.4791
F 0.2523 -2.4598 -0.9071
H -0.1940 2.2496 -1.0759
C -0.2595 1.6837 -0.1487
C -1.1073 0.3723 -0.2450
C 0.5295 -1.7694 0.2080
C 0.9222 0.7833 0.1421
H -1.5285 0.1703 -1.2275

**FC(F)(F)[C@@H]1C=C(C2CCC2)C1, C9H11F3**

Vibrational wavenumbers, cm⁻¹: 34, 57, 66, 115, 167, 190, 237, 304, 322, 415, 469, 500, 532, 558, 590, 663, 709, 776, 794, 856, 858, 916, 932, 939, 949, 966, 998, 1018, 1028, 1043, 1115, 1120, 1160, 1188, 1207, 1214, 1219, 1240, 1248, 1257, 1259, 1273, 1284, 1308, 1329, 1362, 1406, 1482, 1482, 1492, 1517, 1685, 3058, 3060, 3066, 3067, 3071, 3090, 3120, 3121, 3125, 3137, 3210
Zero-point energy: 115.8 kcal/mol
Entropy at 298.15 K (vibrations below 60 cm^-1 counted as 60): 438.9 J/(mol K)
Rotational constants (GHz): 2.553, 0.419, 0.414

23
C9H11F3
C 1.7028 0.2714 -0.6154
F 3.8202 1.8917 0.8687
H -0.6092 -0.1504 -2.1457
H -3.7171 -1.1046 -0.3529
H 2.9236 -0.5479 1.0464
C -2.0833 0.4385 -0.6479
H -2.0764 0.6149 0.4278
F 2.8657 1.3840 2.7358
C -2.8865 -0.8312 -0.9983
H 0.6128 -1.1681 1.6222
C -1.5746 -1.6328 -0.8668
H -1.3868 -2.4467 -1.5630
H -3.2303 -0.8066 -2.0311
H -1.4372 -1.9925 0.1532
C 0.4429 -0.0811 -0.3132
C 0.7123 -0.1780 1.1799
H 0.1931 0.5510 1.8004
C 2.6591 1.5035 1.4158
H -2.3219 1.3667 -1.1612
C -0.7948 -0.3089 -1.0824
C 2.1781 0.2133 0.8184
H 2.2165 0.5070 -1.5359
F 1.7909 2.5066 1.2452

**FC(F)(F)[C@@H]1C=C(S)C1, C5H5F3S**

Vibrational wavenumbers, cm⁻¹: 65, 72, 177, 239, 266, 273, 322, 412, 433, 511, 558, 588, 660, 776, 833, 891, 920, 960, 993, 1022, 1113, 1159, 1175, 1192, 1221, 1224, 1291, 1310, 1406, 1483, 1621, 2704, 3077, 3090, 3136, 3228
Zero-point energy: 57.8 kcal/mol
Entropy at 298.15 K (vibrations below 60 cm^-1 counted as 60): 388.4 J/(mol K)
Rotational constants (GHz): 3.565, 0.690, 0.668

14
C5H5F3S
C 0.5459 0.7848 0.7341
F -1.7244 -0.9961 0.9664
C 0.4419 -0.5257 -0.9151
S 2.9357 -0.8658 0.4689
H 0.2156 0.5367 1.7408
C -0.5108 0.5211 -0.3819
F -2.5160 0.9945 0.7438
H 0.9748 1.7844 0.7185
H 0.3884 -1.1954 -1.7588
H 3.0425 -1.7533 -0.5266
C 1.3571 -0.2867 0.0385
F -2.6081 -0.3953 -0.9042
H -0.7014 1.3721 -1.0352
C -1.8409 0.0246 0.1110

**FC(F)(F)[C@@H]1C=C([SiH3])C1, C5H7F3Si**

Vibrational wavenumbers, cm⁻¹: 62, 64, 105, 162, 212, 224, 312, 357, 426, 492, 543, 584, 635, 659, 688, 783, 875, 909, 940, 955, 963, 970, 990, 1022, 1104, 1132, 1162, 1192, 1222, 1227, 1273, 1307, 1402, 1482, 1609, 2253, 2257, 2265, 3072, 3094, 3129, 3202
Zero-point energy: 67.6 kcal/mol
Entropy at 298.15 K (vibrations below 60 cm^-1 counted as 60): 405.7 J/(mol K)
Rotational constants (GHz): 3.460, 0.669, 0.649

16
C5H7F3Si
H -0.9593 -0.7300 -3.3197
F -1.2851 -0.9537 2.8364
C -1.0718 -0.1279 -0.0954
C -0.4013 0.4135 1.1453
C -0.0392 0.1444 -0.9166
H -2.0467 -0.5687 -0.2493
C 0.8129 0.7161 0.2172
F 0.6329 -0.0355 3.2040
H 0.4716 1.2125 -3.3812
H -0.8675 1.2905 1.5930
H 1.4185 -0.9440 -2.9562
Si 0.2343 -0.0926 -2.7341
H 1.0605 1.7727 0.1348
C -0.1426 -0.5694 2.2506
H 1.7120 0.1491 0.4518
F 0.4706 -1.6770 1.8196

**FC(F)(F)O[C@@H]1C=C(Oc2ccccc2)C1, C11H9F3O2**

Vibrational wavenumbers, cm⁻¹: 18, 30, 41, 68, 85, 114, 183, 231, 295, 358, 385, 395, 418, 446, 488, 501, 511, 604, 611, 622, 638, 677, 703, 733, 781, 809, 840, 845, 849, 905, 928, 985, 988, 1005, 1019, 1020, 1034, 1043, 1078, 1093, 1136, 1173, 1181, 1184, 1208, 1221, 1236, 1259, 1284, 1310, 1319, 1347, 1366, 1402, 1482, 1490, 1529, 1640, 1647, 1681, 3077, 3100, 3140, 3188, 3196, 3205, 3211, 3216, 3250
Zero-point energy: 114.4 kcal/mol
Entropy at 298.15 K (vibrations below 60 cm^-1 counted as 60): 490.3 J/(mol K)
Rotational constants (GHz): 1.711, 0.195, 0.188

25
C11H9F3O2
C 0.0976 2.8590 -0.9715
H 1.9848 0.0424 -1.1003
C 1.5153 0.9536 -1.4418
C 1.0950 2.6032 -3.1525
H -1.0161 -0.0370 2.8905
C -0.6507 -0.8370 0.1035
O 0.5367 1.2656 0.7394
C -1.1031 -1.6301 1.2922
F -0.9143 -3.2517 3.4867
O -0.5273 -2.9519 1.3129
C -0.0721 0.0814 0.8963
H -0.1734 4.2401 -2.5858
F -2.3111 -4.0511 2.0690
H 1.2477 2.9644 -4.1590
C -1.0143 -3.7663 2.2521
C -0.3803 -0.5901 2.2013
H -0.7941 -0.9631 -0.9562
H 0.4749 -1.0074 2.7268
H 2.3293 0.8664 -3.4194
C 0.7093 1.6805 -0.5776
H -2.1776 -1.7113 1.4450
F -0.3376 -4.9009 2.2205
C 0.2970 3.3206 -2.2686
C 1.7023 1.4222 -2.7371
H -0.5177 3.3984 -0.2666